## Bond lengths and angles (computed, isolated molecules, atoms numbered as in the SMILES, hydrogens last)

### C=CNc1c(OC)ccc(N)c1C(C)(C)CC=O

bond	length (Å)
C1=C2	1.337
C2-N3	1.400
N3-C4	1.432
C4:C5	1.402
C5-O6	1.367
O6-C7	1.413
C5:C8	1.384
C8:C9	1.386
C9:C10	1.393
C10-N11	1.408
C10:C12	1.417
C12-C13	1.549
C13-C14	1.539
C13-C15	1.541
C13-C16	1.532
C16-C17	1.499
C17=O18	1.211
C12:C4	1.409

angle	value (degrees)
C1-C2-N3	126.6
C2-N3-C4	116.3
N3-C4-C5	115.6
N3-C4-C12	122.1
C5-C4-C12	122.3
C4-C5-O6	115.5
C4-C5-C8	120.0
O6-C5-C8	124.5
C5-O6-C7	116.3
C5-C8-C9	118.1
C8-C9-C10	122.7
C9-C10-N11	117.4
C9-C10-C12	119.8
N11-C10-C12	122.8

### CP(C)[C@H]1C[N@@]1CC#N

bond	length (Å)
C1-P2	1.836
P2-C3	1.833
P2-C4	1.831
C4-C5	1.490
C5-N6	1.456
N6-C7	1.457
C7-C8	1.467
C8#N9	1.156
N6-C4	1.473

angle	value (degrees)
C1-P2-C3	99.5
C1-P2-C4	96.9
C3-P2-C4	99.5
P2-C4-C5	118.8
P2-C4-N6	123.4
C5-C4-N6	58.8
C4-C5-N6	60.0
C5-N6-C7	114.4
C5-N6-C4	61.2
C7-N6-C4	117.1
N6-C7-C8	109.9
C7-C8-N9	178.1

### CN(C)c1cscc1C(N)=O

bond	length (Å)
C1-N2	1.465
N2-C3	1.454
N2-C4	1.420
C4:C5	1.371
C5:S6	1.712
S6:C7	1.700
C7:C8	1.367
C8-C9	1.492
C9-N10	1.355
C9=O11	1.219
C8:C4	1.438

angle	value (degrees)
C1-N2-C3	110.2
C1-N2-C4	111.5
C3-N2-C4	113.6
N2-C4-C5	125.2
N2-C4-C8	122.9
C5-C4-C8	111.8
C4-C5-S6	111.9
C5-S6-C7	92.1
S6-C7-C8	112.4
C7-C8-C9	119.1
C7-C8-C4	111.8
C9-C8-C4	128.9
C8-C9-N10	115.4
C8-C9-O11	121.5

### CN(C[C@H]([C@@](C)(F)c1ncsn1)S(C)(=O)=O)c1nsc(B(O)O)n1

bond	length (Å)
C1-N2	1.451
N2-C3	1.458
C3-C4	1.529
C4-C5	1.543
C5-C6	1.509
C5-F7	1.406
C5-C8	1.510
C8:N9	1.372
N9:C10	1.308
C10:S11	1.700
S11:N12	1.642
C4-S13	1.797
S13-C14	1.766
S13=O15	1.437
S13=O16	1.436
N2-C17	1.364
C17:N18	1.326
N18:S19	1.646
S19:C20	1.710
C20-B21	1.584
B21-O22	1.358
B21-O23	1.346
C20:N24	1.315
N12:C8	1.309
N24:C17	1.372

angle	value (degrees)
C1-N2-C3	118.0
C1-N2-C17	118.7
C3-N2-C17	118.2
N2-C3-C4	111.9
C3-C4-C5	113.4
C3-C4-S13	111.9
C5-C4-S13	111.6
C4-C5-C6	115.6
C4-C5-F7	105.5
C4-C5-C8	109.7
C6-C5-F7	107.3
C6-C5-C8	113.8
F7-C5-C8	104.0
C5-C8-N9	118.7

### CNc1ncc(C(=O)O)[nH]1

bond	length (Å)
C1-N2	1.448
N2-C3	1.366
C3:N4	1.324
N4:C5	1.366
C5:C6	1.371
C6-C7	1.442
C7=O8	1.213
C7-O9	1.347
C6:N10	1.388
N10:C3	1.351

angle	value (degrees)
C1-N2-C3	119.4
N2-C3-N4	124.5
N2-C3-N10	123.2
N4-C3-N10	112.3
C3-N4-C5	104.9
N4-C5-C6	110.9
C5-C6-C7	135.0
C5-C6-N10	105.1
C7-C6-N10	119.9
C6-C7-O8	123.9
C6-C7-O9	113.1
O8-C7-O9	123.0
C6-N10-C3	106.7

### C/N=C(/C)COC

bond	length (Å)
C1-N2	1.456
N2=C3	1.274
C3-C4	1.496
C3-C5	1.510
C5-O6	1.405
O6-C7	1.409

angle	value (degrees)
C1-N2-C3	117.8
N2-C3-C4	119.4
N2-C3-C5	122.7
C4-C3-C5	117.9
C3-C5-O6	110.6
C5-O6-C7	111.2